Electron affinities of radicals, computed (gas phase, 298.15 K, from a machine-learned potential, ±3 kJ/mol)

radical	anion	electron affinity (kJ/mol)
COc1cccc([N+](=O)[O-])c1OCC(C)(NO)Oc1nc([S])no1	COc1cccc([N+](=O)[O-])c1OCC(C)(NO)Oc1nc([S-])no1	304